# Conformers (calculated, isolated molecules, atoms numbered as in the SMILES, hydrogens last, ±0.1 kcal/mol)

## C=C(CO/C=C\C(C)(C)C)c1ccc(Cl)cc1

conformer	shape	energy above the lowest (kcal/mol)
1	C1-C2-C3-O4 128°; C2-C3-O4-C5 -68°; C3-O4-C5-C6 161°; C5-C6-C7-C8 60°; C1-C2-C11-C12 143°	0.00
2	C1-C2-C3-O4 -127°; C2-C3-O4-C5 66°; C3-O4-C5-C6 -160°; C5-C6-C7-C8 58°; C1-C2-C11-C12 -141°	0.03
3	C1-C2-C3-O4 -1°; C2-C3-O4-C5 179°; C3-O4-C5-C6 175°; C5-C6-C7-C8 61°; C1-C2-C11-C12 141°	1.72
4	C1-C2-C3-O4 129°; C2-C3-O4-C5 162°; C3-O4-C5-C6 -159°; C5-C6-C7-C8 112°; C1-C2-C11-C12 -30°	1.88

## O=C1C[C@@H]([N+](=O)[O-])CN1C1CC1

conformer	shape	energy above the lowest (kcal/mol)
1	C3-C4-N5-O6 24°; C8-N9-C10-C11 135°	0.00
2	C3-C4-N5-O6 55°; C8-N9-C10-C11 -70°	0.29
3	C3-C4-N5-O6 46°; C8-N9-C10-C11 -64°	0.81
4	C3-C4-N5-O6 54°; C8-N9-C10-C11 63°	0.81
5	C3-C4-N5-O6 -128°; C8-N9-C10-C11 -167°	2.69

## CC(=O)C[C@@](N)(C#N)CC1CCC1

conformer	shape	energy above the lowest (kcal/mol)
1	C1-C2-C4-C5 -170°; C2-C4-C5-N6 -62°; C4-C5-N6-H19 -176°; C4-C5-C9-C10 -178°; C5-C9-C10-C11 -78°; hydrogen bond N6-H···O3 2.16 Å	0.00
2	C1-C2-C4-C5 -172°; C2-C4-C5-N6 -61°; C4-C5-N6-H19 -176°; C4-C5-C9-C10 -62°; C5-C9-C10-C11 82°; hydrogen bond N6-H···O3 2.16 Å	0.26
3	C1-C2-C4-C5 -166°; C2-C4-C5-N6 -63°; C4-C5-N6-H19 62°; C4-C5-C9-C10 177°; C5-C9-C10-C11 177°; hydrogen bond N6-H···O3 2.15 Å	0.32
4	C1-C2-C4-C5 -166°; C2-C4-C5-N6 -64°; C4-C5-N6-H19 65°; C4-C5-C9-C10 61°; C5-C9-C10-C11 75°; hydrogen bond N6-H···O3 2.17 Å	1.33
5	C1-C2-C4-C5 178°; C2-C4-C5-N6 60°; C4-C5-N6-H19 -70°; C4-C5-C9-C10 -179°; C5-C9-C10-C11 -78°; hydrogen bond N6-H···O3 2.21 Å	1.74

## CC(C)(C)C1=C[C@@H]1C(N)=O

conformer	shape	energy above the lowest (kcal/mol)
1	C1-C2-C5-C6 -119°; C6-C7-C8-N9 153°; C7-C8-N9-H22 -174°	0.00
2	C1-C2-C5-C6 126°; C6-C7-C8-N9 -25°; C7-C8-N9-H22 172°	0.14
3	C1-C2-C5-C6 123°; C6-C7-C8-N9 -23°; C7-C8-N9-H22 -178°	0.20